Computed heats of reaction (isolated molecules, 298.15 K, ±2 kJ/mol)

| reaction | type | heat of reaction (kJ/mol) |
| --- | --- | --- |
| C#CC(C)CSC + C -> C#CCCSC + CC | exchange of groups with methane | 16.9 |
| C#CC(C)CSC + C -> C#CCC + CCSC | exchange of groups with methane | 16.4 |